# Bond dissociation enthalpy by substituent, calculated (gas phase, 298.15 K, ±2 kJ/mol)

substituent	molecule	product	bond dissociation enthalpy (kJ/mol)
chloro	FCCCCl	[CH2]CF + [CH2]Cl	376
dimethylamino	CN(C)CCCF	[CH2]N(C)C + [CH2]CF	344
vinyl	C=CCCCF	[CH2]C=C + [CH2]CF	317
trifluoromethyl	FCCCC(F)(F)F	[CH2]CF + [CH2]C(F)(F)F	393
methoxycarbonyl	COC(=O)CCCF	[CH2]C(=O)OC + [CH2]CF	367
formyl	O=CCCCF	[CH2]C=O + [CH2]CF	353
carbamoyl	NC(=O)CCCF	[CH2]C(N)=O + [CH2]CF	369
cyclopropyl	FCCCC1CC1	[CH2]CF + [CH2]C1CC1	366
ethyl	CCCCCF	[CH2]CC + [CH2]CF	377
methylthio	CSCCCF	[CH2]SC + [CH2]CF	346
H	CCCF	[CH3] + [CH2]CF	380
aminomethyl	NCCCCF	[CH2]CN + [CH2]CF	377

substituent	molecule	product	bond dissociation enthalpy (kJ/mol)
methylsulfonyl	CS(=O)(=O)COC(=O)c1cccc(C=O)c1	CS(=O)(=O)COC(=O)c1c[c]cc(C=O)c1 + [H]	475
chloro	O=Cc1cccc(C(=O)OCCl)c1	O=Cc1c[c]cc(C(=O)OCCl)c1 + [H]	474
formyl	O=CCOC(=O)c1cccc(C=O)c1	O=CCOC(=O)c1c[c]cc(C=O)c1 + [H]	474
methyl	CCOC(=O)c1cccc(C=O)c1	CCOC(=O)c1c[c]cc(C=O)c1 + [H]	473
aminomethyl	NCCOC(=O)c1cccc(C=O)c1	NCCOC(=O)c1c[c]cc(C=O)c1 + [H]	473
trifluoromethyl	O=Cc1cccc(C(=O)OCC(F)(F)F)c1	O=Cc1c[c]cc(C(=O)OCC(F)(F)F)c1 + [H]	474
ethyl	CCCOC(=O)c1cccc(C=O)c1	CCCOC(=O)c1c[c]cc(C=O)c1 + [H]	473
cyclopropyl	O=Cc1cccc(C(=O)OCC2CC2)c1	O=Cc1c[c]cc(C(=O)OCC2CC2)c1 + [H]	473
methylthio	CSCOC(=O)c1cccc(C=O)c1	CSCOC(=O)c1c[c]cc(C=O)c1 + [H]	473
fluoro	O=Cc1cccc(C(=O)OCF)c1	O=Cc1c[c]cc(C(=O)OCF)c1 + [H]	474
ethynyl	C#CCOC(=O)c1cccc(C=O)c1	C#CCOC(=O)c1c[c]cc(C=O)c1 + [H]	474
mercapto	O=Cc1cccc(C(=O)OCS)c1	O=Cc1c[c]cc(C(=O)OCS)c1 + [H]	474